Calculated reaction enthalpies from bond strengths (isolated molecules, 298.15 K, bond dissociation enthalpies in kcal/mol, from a machine-learned potential, ±0.5 kcal/mol)

CN1CCN(C=O)CC1 + BrBr → O=CBr + CN1CCN(Br)CC1
Broken: C-N in CN1CCN(C=O)CC1 94.9, Br-Br in BrBr 46.0
Formed: C-Br in O=CBr 67.7, N-Br in CN1CCN(Br)CC1 47.5
ΔH = 140.9 - 115.2 = 25.7 kcal/mol

COC(N)C(=O)NCC#N + [H][H] → N#CCNC(=O)CN + CO
Broken: C-O in COC(N)C(=O)NCC#N 76.8, H-H in [H][H] 104.1
Formed: C-H in N#CCNC(=O)CN 87.1, O-H in CO 104.7
ΔH = 180.9 - 191.8 = -10.9 kcal/mol

O=C(O)C(CO)CC1CO1 + Cl → O=C(O)C(CO)CCl + C1CO1
Broken: C-C in O=C(O)C(CO)CC1CO1 97.5, Cl-H in Cl 103.0
Formed: C-Cl in O=C(O)C(CO)CCl 84.1, C-H in C1CO1 103.9
ΔH = 200.5 - 188.0 = 12.5 kcal/mol

O=C=C(CF)CB(O)O + N → NCB(O)O + O=C=CCF
Broken: C-C in O=C=C(CF)CB(O)O 88.9, N-H in N 107.2
Formed: C-N in NCB(O)O 81.8, C-H in O=C=CCF 102.9
ΔH = 196.1 - 184.7 = 11.4 kcal/mol

C=Cc1c(OC)cccc1-c1ccccc1 + N → Nc1ccccc1 + C=Cc1ccccc1OC
Broken: C-C in C=Cc1c(OC)cccc1-c1ccccc1 114.4, N-H in N 107.2
Formed: C-N in Nc1ccccc1 103.9, C-H in C=Cc1ccccc1OC 112.0
ΔH = 221.6 - 215.9 = 5.7 kcal/mol